## Calculated conformers of CC(=O)c1nccc(Cc2ccccc2)n1 (isolated molecules, atoms numbered as in the SMILES, hydrogens last, ±0.1 kcal/mol)

conformer: shape | energy above the lowest (kcal/mol)
- 1: C1-C2-C4-N5 0°; C7-C8-C9-C10 -98°; C8-C9-C10-C11 109° | 0.00
- 2: C1-C2-C4-N5 5°; C7-C8-C9-C10 88°; C8-C9-C10-C11 -107° | 0.01
- 3: C1-C2-C4-N5 -3°; C7-C8-C9-C10 -66°; C8-C9-C10-C11 -67° | 0.31
- 4: C1-C2-C4-N5 -180°; C7-C8-C9-C10 -21°; C8-C9-C10-C11 -74° | 0.45
- 5: C1-C2-C4-N5 178°; C7-C8-C9-C10 -64°; C8-C9-C10-C11 112° | 0.81